Calculated positions (bohr), a relaxed molecule. Atoms in the order of the SMILES, hydrogens last

atom x y z
C1 1.833 -1.094 5.134
C2 -0.190 -0.260 3.879
C3 -2.837 -0.884 4.672
C4 0.135 1.390 1.581
C5 0.062 -0.034 -0.943
O6 -2.305 -1.223 -1.161
C7 2.135 -1.929 -1.000
N8 3.802 -3.336 -1.111
C9 0.497 1.840 -3.112
C10 0.353 0.606 -5.670
O11 -0.801 -1.308 -6.135
O12 1.622 1.903 -7.427
H13 1.635 -2.301 6.771
H14 3.730 -0.619 4.540
H15 -3.885 0.843 5.094
H16 -3.843 -1.850 3.158
H17 -2.839 -2.071 6.349
H18 1.935 2.386 1.685
H19 -1.373 2.796 1.491
H20 -2.381 -1.929 -2.846
H21 2.311 2.788 -2.915
H22 -0.988 3.270 -3.026
H23 1.396 1.014 -9.008

Bonds of each atom but hydrogen, with their lengths:
C1: C2 2.523, H13 2.043, H14 2.044
C2: C1 2.523, C3 2.833, C4 2.848
C3: C2 2.833, H15 2.064, H16 2.058, H17 2.055
C4: C2 2.848, C5 2.899, H18 2.060, H19 2.064
C5: C4 2.899, O6 2.658, C7 2.809, C9 2.899
O6: C5 2.658, H20 1.829
C7: C5 2.809, N8 2.184
N8: C7 2.184
C9: C5 2.899, C10 2.844, H21 2.056, H22 2.063
C10: C9 2.844, O11 2.283, O12 2.526
O11: C10 2.283
O12: C10 2.526, H23 1.828

Double bonds: C1=C2, C10=O11
Triple bond: C7#N8

SMILES: C=C(C)C[C@](O)(C#N)CC(=O)O